Computed reaction energies (isolated molecules, 298.15 K, ±2 kJ/mol)

reaction: type, ΔH (kJ/mol)
- c1ccc(CC2CS2)cc1 + C -> CC1CS1 + Cc1ccccc1: exchange of groups with methane, 13
- c1ccc(OC2CS2)cc1 + O[N+](=O)[O-] -> O=[N+]([O-])c1cccc(OC2CS2)c1 + O: nitration of the aromatic ring with nitric acid, -127
- c1coc(C2CS2)c1 + O[N+](=O)[O-] -> O=[N+]([O-])c1coc(C2CS2)c1 + O: nitration of the aromatic ring with nitric acid, -111
- C#CCC1CSCS1 + C -> C#CC + CC1CSCS1: exchange of groups with methane, 10
- C1CSCS1 + ClCl -> ClC1SCCS1 + Cl: chlorination of a saturated carbon, -118
- C1SCC(C2CC2)S1 + [H][H] -> CC(C)C1CSCS1: opening of the three-membered ring with hydrogen, -155
- C=C(C)C1CSCS1 + OO -> C=C(C)C1CSCS1=O + O: oxidation of the sulfur atom with hydrogen peroxide, -217
- C=CC1CSCS1 + [H][H] -> CCC1CSCS1: hydrogenation of the C=C bond, -127